## Bonds broken and formed, calculated (gas phase, 298.15 K, bond dissociation enthalpies in kcal/mol, machine-learned potential, ±0.5 kcal/mol)

C=Cc1ccc(Br)nn1 + N -> Nc1ccc(Br)nn1 + C=C: ΔH 4.2 kcal/mol
  broken: C-C in C=Cc1ccc(Br)nn1 114.4, N-H in N 107.2
  formed: C-N in Nc1ccc(Br)nn1 106.9, C-H in C=C 110.5